## Effects of one substituent, computed (gas phase, 298.15 K, ±0.5 kcal/mol)

### Bond dissociation enthalpy

{"substituent": "trifluoromethoxy", "molecule": "NC(=S)COC(F)(F)F", "product": "N[C]=S + [CH2]OC(F)(F)F", "bond_dissociation_enthalpy_kcal_per_mol": 85.2}
{"substituent": "methylthio", "molecule": "CSCC(N)=S", "product": "[CH2]SC + N[C]=S", "bond_dissociation_enthalpy_kcal_per_mol": 79.4}
{"substituent": "isopropenyl", "molecule": "C=C(C)CC(N)=S", "product": "[CH2]C(=C)C + N[C]=S", "bond_dissociation_enthalpy_kcal_per_mol": 73.1}
{"substituent": "benzyl", "molecule": "NC(=S)CCc1ccccc1", "product": "N[C]=S + [CH2]Cc1ccccc1", "bond_dissociation_enthalpy_kcal_per_mol": 86.9}
{"substituent": "propargyl", "molecule": "C#CCCC(N)=S", "product": "C#CC[CH2] + N[C]=S", "bond_dissociation_enthalpy_kcal_per_mol": 86.1}
{"substituent": "fluoro", "molecule": "NC(=S)CF", "product": "N[C]=S + [CH2]F", "bond_dissociation_enthalpy_kcal_per_mol": 87.4}
{"substituent": "acetamido", "molecule": "CC(=O)NCC(N)=S", "product": "[CH2]NC(C)=O + N[C]=S", "bond_dissociation_enthalpy_kcal_per_mol": 81.8}
{"substituent": "4-fluorophenyl", "molecule": "NC(=S)Cc1ccc(F)cc1", "product": "N[C]=S + [CH2]c1ccc(F)cc1", "bond_dissociation_enthalpy_kcal_per_mol": 73.3}
{"substituent": "carboxymethyl", "molecule": "NC(=S)CCC(=O)O", "product": "N[C]=S + [CH2]CC(=O)O", "bond_dissociation_enthalpy_kcal_per_mol": 87.2}
{"substituent": "methoxymethyl", "molecule": "COCCC(N)=S", "product": "[CH2]COC + N[C]=S", "bond_dissociation_enthalpy_kcal_per_mol": 87.8}
{"substituent": "4-chlorophenyl", "molecule": "NC(=S)Cc1ccc(Cl)cc1", "product": "N[C]=S + [CH2]c1ccc(Cl)cc1", "bond_dissociation_enthalpy_kcal_per_mol": 72.8}
{"substituent": "fluoromethyl", "molecule": "NC(=S)CCF", "product": "N[C]=S + [CH2]CF", "bond_dissociation_enthalpy_kcal_per_mol": 86.3}
{"substituent": "4-methylphenyl", "molecule": "Cc1ccc(CC(N)=S)cc1", "product": "[CH2]c1ccc(C)cc1 + N[C]=S", "bond_dissociation_enthalpy_kcal_per_mol": 73.6}
{"substituent": "dimethylphosphino", "molecule": "CP(C)CC(N)=S", "product": "[CH2]P(C)C + N[C]=S", "bond_dissociation_enthalpy_kcal_per_mol": 81.8}
{"substituent": "4-nitrophenyl", "molecule": "NC(=S)Cc1ccc([N+](=O)[O-])cc1", "product": "N[C]=S + [CH2]c1ccc([N+](=O)[O-])cc1", "bond_dissociation_enthalpy_kcal_per_mol": 71.7}
{"substituent": "propynyl", "molecule": "CC#CCC(N)=S", "product": "[CH2]C#CC + N[C]=S", "bond_dissociation_enthalpy_kcal_per_mol": 74.4}
{"substituent": "vinyl", "molecule": "C=CCC(N)=S", "product": "[CH2]C=C + N[C]=S", "bond_dissociation_enthalpy_kcal_per_mol": 70.8}
{"substituent": "cyclobutyl", "molecule": "NC(=S)CC1CCC1", "product": "N[C]=S + [CH2]C1CCC1", "bond_dissociation_enthalpy_kcal_per_mol": 84.3}
{"substituent": "dimethylamino", "molecule": "CN(C)CC(N)=S", "product": "[CH2]N(C)C + N[C]=S", "bond_dissociation_enthalpy_kcal_per_mol": 79.8}
{"substituent": "aminomethyl", "molecule": "NCCC(N)=S", "product": "[CH2]CN + N[C]=S", "bond_dissociation_enthalpy_kcal_per_mol": 88.4}

{"substituent": "H", "molecule": "CCC(C)Br", "product": "[CH2]C + C[CH]Br", "bond_dissociation_enthalpy_kcal_per_mol": 88.8}
{"substituent": "cyclobutyl", "molecule": "CC(Br)CCC1CCC1", "product": "C[CH]Br + [CH2]CC1CCC1", "bond_dissociation_enthalpy_kcal_per_mol": 89.4}
{"substituent": "propynyl", "molecule": "CC#CCCC(C)Br", "product": "[CH2]CC#CC + C[CH]Br", "bond_dissociation_enthalpy_kcal_per_mol": 90.7}
{"substituent": "trifluoromethyl", "molecule": "CC(Br)CCC(F)(F)F", "product": "C[CH]Br + [CH2]CC(F)(F)F", "bond_dissociation_enthalpy_kcal_per_mol": 89.8}
{"substituent": "carbamoyl", "molecule": "CC(Br)CCC(N)=O", "product": "C[CH]Br + [CH2]CC(N)=O", "bond_dissociation_enthalpy_kcal_per_mol": 90.8}
{"substituent": "vinyl", "molecule": "C=CCCC(C)Br", "product": "[CH2]CC=C + C[CH]Br", "bond_dissociation_enthalpy_kcal_per_mol": 90.0}
{"substituent": "bromo", "molecule": "CC(Br)CCBr", "product": "C[CH]Br + [CH2]CBr", "bond_dissociation_enthalpy_kcal_per_mol": 87.5}
{"substituent": "acetyl", "molecule": "CC(=O)CCC(C)Br", "product": "[CH2]CC(C)=O + C[CH]Br", "bond_dissociation_enthalpy_kcal_per_mol": 90.5}
{"substituent": "mercapto", "molecule": "CC(Br)CCS", "product": "C[CH]Br + [CH2]CS", "bond_dissociation_enthalpy_kcal_per_mol": 89.1}
{"substituent": "chloromethyl", "molecule": "CC(Br)CCCCl", "product": "C[CH]Br + [CH2]CCCl", "bond_dissociation_enthalpy_kcal_per_mol": 90.0}
{"substituent": "methoxy", "molecule": "COCCC(C)Br", "product": "[CH2]COC + C[CH]Br", "bond_dissociation_enthalpy_kcal_per_mol": 90.7}
{"substituent": "hydroxymethyl", "molecule": "CC(Br)CCCO", "product": "C[CH]Br + [CH2]CCO", "bond_dissociation_enthalpy_kcal_per_mol": 89.7}
{"substituent": "amino", "molecule": "CC(Br)CCN", "product": "C[CH]Br + [CH2]CN", "bond_dissociation_enthalpy_kcal_per_mol": 90.0}
{"substituent": "carboxy", "molecule": "CC(Br)CCC(=O)O", "product": "C[CH]Br + [CH2]CC(=O)O", "bond_dissociation_enthalpy_kcal_per_mol": 90.2}
{"substituent": "benzyl", "molecule": "CC(Br)CCCc1ccccc1", "product": "C[CH]Br + [CH2]CCc1ccccc1", "bond_dissociation_enthalpy_kcal_per_mol": 89.7}
{"substituent": "methylthio", "molecule": "CSCCC(C)Br", "product": "[CH2]CSC + C[CH]Br", "bond_dissociation_enthalpy_kcal_per_mol": 88.7}
{"substituent": "chloro", "molecule": "CC(Br)CCCl", "product": "C[CH]Br + [CH2]CCl", "bond_dissociation_enthalpy_kcal_per_mol": 89.4}

### Hydration of the carbonyl group with O

{"substituent": "trifluoromethyl", "molecule": "O=C(COc1ccccc1)C(F)(F)F", "product": "OC(O)(COc1ccccc1)C(F)(F)F", "reaction_enthalpy_kcal_per_mol": -14.3}
{"substituent": "H", "molecule": "O=CCOc1ccccc1", "product": "OC(O)COc1ccccc1", "reaction_enthalpy_kcal_per_mol": -9.2}
{"substituent": "fluoromethyl", "molecule": "O=C(CF)COc1ccccc1", "product": "OC(O)(CF)COc1ccccc1", "reaction_enthalpy_kcal_per_mol": -9.9}
{"substituent": "carboxy", "molecule": "O=C(O)C(=O)COc1ccccc1", "product": "O=C(O)C(O)(O)COc1ccccc1", "reaction_enthalpy_kcal_per_mol": -10.2}
{"substituent": "phenyl", "molecule": "O=C(COc1ccccc1)c1ccccc1", "product": "OC(O)(COc1ccccc1)c1ccccc1", "reaction_enthalpy_kcal_per_mol": -6.0}
{"substituent": "vinyl", "molecule": "C=CC(=O)COc1ccccc1", "product": "C=CC(O)(O)COc1ccccc1", "reaction_enthalpy_kcal_per_mol": -5.7}